Heats of reaction (calculated, gas phase, 298.15 K, ±0.7 kcal/mol):

| reaction | reaction enthalpy (kcal/mol) |
| --- | --- |
| COCCSSCC(F)F + hydrogen ([H][H]) -> COCCS + FC(F)CS | -5.6 |
| COCCSSCC(F)F + chlorine (ClCl) -> COCC(Cl)SSCC(F)F + hydrogen chloride (Cl) | -27.0 |
| COCCSSCC(F)F + methane (C) -> CCOC + CSSCC(F)F | 3.7 |
| COCCSSCC(F)F + methane (C) -> CCSSCCOC + FCF | 7.4 |
| CC(=O)NC1CC([N+](=O)[O-])CCC1=O + 3 hydrogen ([H][H]) -> CC(=O)NC1CC(N)CCC1=O + 2 water (O) | -105.7 |
| CC(=O)NC1CC([N+](=O)[O-])CCC1=O + methanol (CO) -> COC1(O)CCC([N+](=O)[O-])CC1NC(C)=O | -12.8 |
| CC(=O)NC1CC([N+](=O)[O-])CCC1=O + hydrogen ([H][H]) -> CC(=O)NC1CC([N+](=O)[O-])CCC1O | -15.7 |
| CC(=O)NC1CC([N+](=O)[O-])CCC1=O + water (O) -> acetic acid (CC(=O)O) + NC1CC([N+](=O)[O-])CCC1=O | 6.3 |
| C1CC2OCNCC2O1 + chlorine (ClCl) -> ClC1NCOC2CCOC12 + hydrogen chloride (Cl) | -26.3 |
| C1CC2OCNCC2O1 + chlorine (ClCl) -> ClC1CC2OCNCC2O1 + hydrogen chloride (Cl) | -33.9 |